# Calculated conformers (isolated molecules, atoms numbered as in the SMILES, hydrogens last, machine-learned potential, ±0.1 kcal/mol)

## NC(=O)c1ccc([C@](N)(F)[C@H]2S[C@H](OC(F)(F)F)SC[C@H]2N)nn1

conformer: shape | relative energy (kcal/mol)
1: H25-N1-C2-O3 180°; N1-C2-C4-C5 179°; C6-C7-C8-N9 104°; C7-C8-N9-H29 -48°; C7-C8-C11-S12 81°; C8 on C11 equatorial; O14 on C13 axial; N22 on C21 axial | 0.00
2: H25-N1-C2-O3 0°; N1-C2-C4-C5 179°; C6-C7-C8-N9 -39°; C7-C8-N9-H29 -63°; C7-C8-C11-S12 -81°; C8 on C11 equatorial; O14 on C13 axial; N22 on C21 axial | 2.52
3: H25-N1-C2-O3 179°; N1-C2-C4-C5 178°; C6-C7-C8-N9 61°; C7-C8-N9-H29 104°; C7-C8-C11-S12 161°; C8 on C11 equatorial; O14 on C13 axial; N22 on C21 axial; hydrogen bond N9-H···N22 1.98 Å | 2.60
4: H25-N1-C2-O3 -178°; N1-C2-C4-C5 179°; C6-C7-C8-N9 143°; C7-C8-N9-H29 -34°; C7-C8-C11-S12 177°; hydrogen bond N9-H···N22 2.12 Å; hydrogen bond N22-H···N23 2.21 Å | 3.76
5: H25-N1-C2-O3 1°; N1-C2-C4-C5 180°; C6-C7-C8-N9 -2°; C7-C8-N9-H29 -71°; C7-C8-C11-S12 174°; C8 on C11 equatorial; O14 on C13 axial; N22 on C21 axial; hydrogen bond N22-H···N9 2.28 Å | 4.70

## NC(=O)c1ccc([C@](N)(F)[C@@H]2S[C@H](OC(F)(F)F)SC[C@H]2N)nn1

1: H25-N1-C2-O3 179°; N1-C2-C4-C5 180°; C6-C7-C8-N9 -34°; C7-C8-N9-H29 177°; C7-C8-C11-S12 171° | 0.00
2: H25-N1-C2-O3 -1°; N1-C2-C4-C5 180°; C6-C7-C8-N9 -35°; C7-C8-N9-H29 176°; C7-C8-C11-S12 175° | 1.46
3: H25-N1-C2-O3 -179°; N1-C2-C4-C5 179°; C6-C7-C8-N9 -176°; C7-C8-N9-H29 -35°; C7-C8-C11-S12 -48°; hydrogen bond N9-H···N22 2.20 Å | 1.63
4: H25-N1-C2-O3 -1°; N1-C2-C4-C5 179°; C6-C7-C8-N9 138°; C7-C8-N9-H29 103°; C7-C8-C11-S12 71°; C8 on C11 equatorial; O14 on C13 equatorial; N22 on C21 equatorial; hydrogen bond N9-H···N22 2.12 Å; hydrogen bond N22-H···N23 2.25 Å | 2.67
5: H25-N1-C2-O3 -179°; N1-C2-C4-C5 -179°; C6-C7-C8-N9 -13°; C7-C8-N9-H29 -175°; C7-C8-C11-S12 -45°; C8 on C11 equatorial; O14 on C13 equatorial; N22 on C21 equatorial; hydrogen bond N9-H···N22 2.24 Å | 2.71

## NC(=O)c1ccc(/C=C\c2ccccc2)c(S(N)(=O)=O)c1

1: H22-N1-C2-O3 8°; N1-C2-C4-C5 164°; C6-C7-C8-C9 55°; C8-C9-C10-C11 -144°; C7-C16-S17-N18 64° | 0.00
2: H22-N1-C2-O3 7°; N1-C2-C4-C5 169°; C6-C7-C8-C9 54°; C8-C9-C10-C11 -141°; C7-C16-S17-N18 -63° | 1.43
3: H22-N1-C2-O3 10°; N1-C2-C4-C5 -21°; C6-C7-C8-C9 54°; C8-C9-C10-C11 42°; C7-C16-S17-N18 -65° | 2.19
4: H22-N1-C2-O3 160°; N1-C2-C4-C5 -18°; C6-C7-C8-C9 -53°; C8-C9-C10-C11 139°; C7-C16-S17-N18 179° | 2.30
5: H22-N1-C2-O3 -159°; N1-C2-C4-C5 -161°; C6-C7-C8-C9 -48°; C8-C9-C10-C11 141°; C7-C16-S17-N18 -179° | 2.56

## NC(=O)c1ccc(C=O)c(OC(F)(F)F)c1

1: H17-N1-C2-O3 -8°; N1-C2-C4-C5 -159°; C6-C7-C8-O9 3°; C7-C10-O11-C12 101°; C10-O11-C12-F13 63° | 0.00
2: H17-N1-C2-O3 162°; N1-C2-C4-C5 -20°; C6-C7-C8-O9 0°; C7-C10-O11-C12 178°; C10-O11-C12-F13 -60° | 0.18
3: H17-N1-C2-O3 8°; N1-C2-C4-C5 162°; C6-C7-C8-O9 -176°; C7-C10-O11-C12 -101°; C10-O11-C12-F13 171° | 2.14
4: H17-N1-C2-O3 -9°; N1-C2-C4-C5 24°; C6-C7-C8-O9 -176°; C7-C10-O11-C12 -100°; C10-O11-C12-F13 49° | 2.71
5: H17-N1-C2-O3 -160°; N1-C2-C4-C5 -159°; C6-C7-C8-O9 178°; C7-C10-O11-C12 174°; C10-O11-C12-F13 -57° | 2.94